# Bond strengths (computed, gas phase, 298.15 K, ±0.5 kcal/mol)

## c1cnc(C2CC2)cn1

bond: radicals formed, bond dissociation enthalpy (kcal/mol)
- C-H: c1cnc([C]2CC2)cn1 + [H], 101.0
- C-H: [c]1nccnc1C1CC1 + [H], 107.0
- C-H: [c]1cncc(C2CC2)n1 + [H], 107.1
- C-H: [c]1cnc(C2CC2)cn1 + [H], 108.1
- C-H: [CH]1CC1c1cnccn1 + [H], 109.1
- C-C: [c]1cnccn1 + [CH]1CC1, 111.3

## C#Cc1cccnc1C

- C-H: C#Cc1cccnc1[CH2] + [H], 90.6
- C-C: C#Cc1[c]nccc1 + [CH3], 101.4
- C-H: C#Cc1cc[c]nc1C + [H], 107.4
- C-H: C#Cc1[c]ccnc1C + [H], 113.2
- C-H: C#Cc1c[c]cnc1C + [H], 113.6
- C-H: [C]#Cc1cccnc1C + [H], 130.9
- C-C: [C]#C + Cc1[c]cccn1, 140.0